Calculated geometry and vibrations (isolated molecules, Å, at the energy minimum)

Cc1ccc2noc([C@H](C)[C@@H]3CC[C@](O)(OC(F)(F)F)N3)c2n1, C14H16F3N3O3:

Frequencies (harmonic, cm-1): 22, 33, 39, 58, 67, 108, 108, 130, 139, 166, 169, 186, 214, 240, 250, 280, 305, 310, 343, 347, 372, 401, 439, 449, 460, 471, 493, 501, 545, 553, 582, 603, 613, 636, 665, 671, 697, 720, 748, 753, 779, 790, 812, 824, 830, 874, 888, 918, 933, 944, 954, 995, 1003, 1015, 1023, 1043, 1059, 1060, 1078, 1099, 1124, 1134, 1157, 1160, 1175, 1190, 1225, 1243, 1255, 1273, 1281, 1306, 1316, 1333, 1339, 1346, 1354, 1368, 1390, 1401, 1415, 1420, 1434, 1467, 1483, 1489, 1490, 1498, 1500, 1504, 1507, 1518, 1567, 1626, 1676, 3037, 3041, 3047, 3051, 3082, 3096, 3105, 3129, 3131, 3134, 3158, 3158, 3189, 3217, 3493, 3802
Zero-point energy: 793.4 kJ/mol
Entropy at 298.15 K (vibrations below 60 cm^-1 counted as 60): 609.5 J/(mol K)
Rotational constants (GHz): 0.332, 0.295, 0.204

39
C14H16F3N3O3
C -0.331 1.163 3.619
H 0.586 -1.611 0.410
H -1.518 0.503 -0.107
C -0.554 0.968 2.124
N 2.868 0.232 1.049
C 2.386 0.732 -0.074
H 0.535 3.150 -3.706
C -1.483 -1.518 -0.163
H 2.620 1.510 -3.331
C 2.227 1.383 -2.331
H 0.174 0.306 4.060
O 1.799 0.328 1.950
H -2.335 -0.131 2.484
H -1.289 1.293 4.120
N 0.260 1.672 -0.938
H -0.947 2.553 -2.929
O -1.146 -1.162 -1.524
C 1.038 1.156 0.062
H 0.037 -1.549 2.778
H 4.035 0.574 -1.513
C 3.011 0.871 -1.348
C 0.847 1.767 -2.101
H -1.074 1.843 1.724
N -1.898 -0.270 0.429
C 0.722 0.871 1.364
H 0.280 2.043 3.809
O -2.520 -2.435 -0.165
C -0.371 -1.973 -2.250
H -3.323 -1.925 -0.315
C 0.051 2.281 -3.259
C -1.464 -0.244 1.838
C -0.356 -2.074 0.694
F -0.647 -3.265 -2.099
H -0.270 -3.153 0.599
F -0.533 -1.655 -3.530
F 0.933 -1.820 -1.971
C -0.797 -1.614 2.082
H -1.527 -2.311 2.489
H -0.026 1.514 -4.031

Cc1cccc(C#C[C@]2(NO)S[C@@H](Cl)[C@H]2C(F)(F)F)c1, C13H11ClF3NOS:

Frequencies (harmonic, cm-1): 4, 24, 26, 30, 60, 64, 94, 114, 124, 140, 152, 187, 208, 236, 263, 281, 291, 318, 325, 331, 344, 406, 437, 453, 470, 521, 526, 539, 542, 578, 605, 650, 658, 700, 703, 725, 762, 777, 800, 842, 894, 904, 921, 930, 979, 997, 1016, 1019, 1034, 1061, 1066, 1116, 1140, 1150, 1180, 1187, 1188, 1208, 1227, 1274, 1300, 1303, 1318, 1342, 1346, 1382, 1410, 1419, 1452, 1497, 1502, 1520, 1528, 1629, 1652, 2300, 3041, 3100, 3109, 3131, 3158, 3177, 3183, 3195, 3210, 3489, 3821
Zero-point energy: 576.1 kJ/mol
Entropy at 298.15 K (vibrations below 60 cm^-1 counted as 60): 613.5 J/(mol K)
Rotational constants (GHz): 0.544, 0.134, 0.120

31
C13H11ClF3NOS
H 1.356 1.384 2.213
H -2.030 0.715 -5.163
H 1.117 0.620 -5.128
C 1.282 0.530 2.885
C -1.752 0.586 -4.125
C -0.690 0.061 -0.087
H -3.011 1.010 -1.002
F 2.760 -1.250 3.529
C 0.499 -0.248 -4.895
H -1.163 -2.792 1.968
C 0.720 1.060 4.212
C -0.490 0.081 -3.813
H -3.631 1.308 -3.384
Cl 1.169 0.138 5.673
C -2.316 0.755 -1.788
C -2.656 0.920 -3.123
H 0.953 2.095 4.428
N 0.112 -1.667 2.786
F 2.960 -0.408 1.561
H -0.008 -0.549 -5.810
C 2.647 -0.125 2.829
H 0.814 -0.487 -2.203
H 0.376 -1.763 3.763
C -0.374 -0.099 1.068
F 3.567 0.731 3.293
H 1.162 -1.054 -4.588
C -1.057 0.245 -1.457
O -1.206 -2.207 2.729
C 0.028 -0.268 2.452
C -0.155 -0.089 -2.473
S -0.981 0.768 3.650